Computed bonds broken and formed (gas phase, 298.15 K, bond dissociation enthalpies in kJ/mol, machine-learned potential, ±1.9 kJ/mol)

Cc1cc(C=O)no1 + [H][H] -> C=O + Cc1ccno1
Broken: C-C in Cc1cc(C=O)no1 422.6, H-H in [H][H] 435.4
Formed: C-H in C=O 368.5, C-H in Cc1ccno1 487.8
ΔH = 858.0 - 856.3 = 1.7 kJ/mol